Reaction enthalpies from bond strengths, computed (gas phase, 298.15 K, bond dissociation enthalpies in kJ/mol, machine-learned potential, ±2 kJ/mol)

O=C(O)CN(O)C(=O)O + C → CCN(O)C(=O)O + O=CO
Broken: C-C in O=C(O)CN(O)C(=O)O 358.1, C-H in C 438.0
Formed: C-C in CCN(O)C(=O)O 353.6, C-H in O=CO 411.6
ΔH = 796.1 - 765.2 = 30.9 kJ/mol